# Enthalpies of isomers, calculated (isolated molecules, 298.15 K)

## C9H9F3O (±1 kJ/mol)

isomer	ΔH relative to the lowest isomer listed (kJ/mol)
C#C[C@H]1C[C@H](C(F)(F)F)CCC1=O	0
C#C[C@H]1C[C@@H](C(F)(F)F)CCC1=O	6

## C9H15NOSi (±2 kJ/mol)

isomer	ΔH relative to the lowest isomer listed (kJ/mol)
C[Si](C)(C)c1ccc(NO)cc1	87
COc1cccnc1[Si](C)(C)C	0
C[Si](C)(C)[C@H]1CCc2ocnc21	11

## C8H12O2S (±0.9 kJ/mol)

isomer	ΔH relative to the lowest isomer listed (kJ/mol)
CS[C@H]1CCC(=O)[C@H](C=O)C1	0
CS[C@H]1CCC(=O)[C@@H](C=O)C1	3

## C9H7BrF3N (±1 kJ/mol)

isomer	ΔH relative to the lowest isomer listed (kJ/mol)
FC(F)(F)c1ccc(/C=N/CBr)cc1	0
FC(F)(F)c1ccc(/C=N\CBr)cc1	22

## C7H10N2O2 (±2 kJ/mol)

isomer	ΔH relative to the lowest isomer listed (kJ/mol)
C=CC[C@](N)(C#N)CC(=O)O	0
N#C[C@](N)(C[C@@H]1CO1)[C@H]1CO1	248
CC(=O)CC[C@](N)(C#N)C=O	41
C=C[C@](N)(C#N)CC(=O)OC	52

## C7H12O (±0.8 kJ/mol)

isomer	ΔH relative to the lowest isomer listed (kJ/mol)
C=CCC/C=C/CO	0
C=CCC/C=C\CO	2

## C11H14O3S (±3 kJ/mol)

isomer	ΔH relative to the lowest isomer listed (kJ/mol)
COc1ccc(C/C(O)=C/[S@](C)=O)cc1	100
CS(=O)(=O)O/C=C\CCc1ccccc1	34
CS(=O)(=O)C/C(O)=C/Cc1ccccc1	22
CS(=O)(=O)[C@H](O)/C=C/Cc1ccccc1	52
CS(=O)(=O)/C=C/[C@H](O)Cc1ccccc1	57
Cc1ccc(C/C(O)=C/S(C)(=O)=O)cc1	0

## C11H18O3 (±1 kJ/mol)

isomer	ΔH relative to the lowest isomer listed (kJ/mol)
CC(C)(C)[C@H]1CC[C@@H](CC(=O)O)C1=O	6
CC(C)(C)[C@H]1CC[C@H](CC(=O)O)C1=O	0